A relaxed molecule: computed positions (Å); atoms in the order of the SMILES, hydrogens last

{"atoms": ["C", "C", "O", "N", "C", "C", "O", "C", "C", "C", "C", "N", "C", "C", "H", "H", "H", "H", "H", "H", "H", "H", "H", "H", "H", "H"],
 "positions": [[-0.946, 4.218, -2.852], [-0.622, 2.756, -2.673], [-0.483, 1.998, -3.621], [-0.498, 2.331, -1.395], [-0.198, 0.961, -1.101], [-0.133, 0.774, 0.403], [-0.329, 1.724, 1.142], [0.168, -0.574, 0.923], [0.228, -0.764, 2.307], [0.499, -2.008, 2.84], [0.716, -3.108, 1.998], [1.04, -4.343, 2.528], [0.659, -2.921, 0.613], [0.386, -1.67, 0.086], [-0.17, 4.672, -3.463], [-1.886, 4.299, -3.393], [-1.025, 4.754, -1.908], [-0.615, 2.945, -0.607], [-0.957, 0.296, -1.521], [0.753, 0.664, -1.55], [0.059, 0.087, 2.951], [0.549, -2.142, 3.913], [0.76, -4.499, 3.48], [0.87, -5.135, 1.934], [0.831, -3.761, -0.046], [0.346, -1.556, -0.989]]}

Bonds of each atom but hydrogen, with their lengths:
C1: C2 1.508, H15 1.087, H16 1.088, H17 1.088
C2: C1 1.508, O3 1.222, N4 1.353
O3: C2 1.222
N4: C2 1.353, C5 1.433, H18 1.006
C5: N4 1.433, C6 1.517, H19 1.093, H20 1.093
C6: C5 1.517, O7 1.219, C8 1.476
O7: C6 1.219
C8: C6 1.476, C9 1.398, C14 1.396
C9: C8 1.398, C10 1.380, H21 1.081
C10: C9 1.380, C11 1.402, H22 1.082
C11: C10 1.402, N12 1.382, C13 1.399
N12: C11 1.382, H23 1.005, H24 1.004
C13: C11 1.399, C14 1.385, H25 1.081
C14: C8 1.396, C13 1.385, H26 1.082

Double bonds: C2=O3, C6=O7
Aromatic bonds: C8:C9, C8:C14, C9:C10, C10:C11, C11:C13, C13:C14

SMILES: CC(=O)NCC(=O)c1ccc(N)cc1